Conformers of O=[N+]([O-])c1ccc(OCc2cccc3snnc23)cc1F, computed (isolated molecules, atoms numbered as in the SMILES, hydrogens last, ±0.4 kJ/mol)

conformer: shape | energy above the lowest (kJ/mol)
1: O1-N2-C4-C5 -21°; C6-C7-O8-C9 -178°; C7-O8-C9-C10 74°; O8-C9-C10-C11 47° | 0.0
2: O1-N2-C4-C5 -162°; C6-C7-O8-C9 -173°; C7-O8-C9-C10 72°; O8-C9-C10-C11 48° | 0.1
3: O1-N2-C4-C5 15°; C6-C7-O8-C9 -3°; C7-O8-C9-C10 77°; O8-C9-C10-C11 17° | 0.4
4: O1-N2-C4-C5 -158°; C6-C7-O8-C9 0°; C7-O8-C9-C10 -180°; O8-C9-C10-C11 1° | 1.7
5: O1-N2-C4-C5 -21°; C6-C7-O8-C9 -2°; C7-O8-C9-C10 -179°; O8-C9-C10-C11 79° | 6.5